**Calculated enthalpies of isomers (gas phase, 298.15 K)**

C11H17N3OS2 (±1.1 kJ/mol):

| isomer | enthalpy above the lowest of these (kJ/mol) |
| --- | --- |
| O[C@@H](c1ccn[nH]1)[C@@H]1SCNC[C@H]2SCC[C@@H]12 | 7 |
| O[C@@H](c1ccn[nH]1)[C@@H]1SCNC[C@@H]2SCC[C@H]12 | 12 |
| O[C@@H](c1ccn[nH]1)[C@@H]1SCNC[C@H]2SCC[C@H]12 | 10 |
| O[C@@H](c1ccn[nH]1)[C@@H]1SCNC[C@@H]2SCC[C@@H]12 | 0 |

C13H27ClN4 (±1.2 kJ/mol):

| isomer | enthalpy above the lowest of these (kJ/mol) |
| --- | --- |
| C[C@@H](Cl)[C@H](C)N1CC[C@H]2[C@@H](N)[C@@H](NN)CCC[C@H]21 | 3 |
| C[C@@H](Cl)[C@H](C)N1CC[C@@H]2[C@@H](N)[C@H](NN)CCC[C@H]21 | 2 |
| C[C@@H](Cl)[C@H](C)N1CC[C@@H]2[C@@H](N)[C@@H](NN)CCC[C@H]21 | 4 |
| C[C@@H](Cl)[C@H](C)N1CC[C@H]2[C@@H](N)[C@H](NN)CCC[C@@H]21 | 0 |

C15H20N4O4S (±4 kJ/mol):

| isomer | enthalpy above the lowest of these (kJ/mol) |
| --- | --- |
| C#CN(C(=O)c1nnc(/C(O)=N/O)s1)[C@@H]1C[C@@H](C)CCC[C@H]1OC | 544 |
| O=C(O)[C@@H]1CC[C@@]23CCNC[C@]2(C(=O)c2nnns2)OCC[C@H]3C1 | 238 |
| CC(=O)N[C@@H]1CCC[C@@](CSc2ncncn2)(C(C)=O)[C@@H]1C(=O)O | 0 |
| CC(C)C[C@@](C[N+](=O)[O-])(CS(C)(=O)=O)c1ccc2ncnnc2c1 | 498 |
| CC(C)[C@@H](CO)c1cc(C(N)=O)ccc1S(=O)(=O)Nc1cn[nH]c1 | 149 |
| CNC[C@@](C)(CS(=O)(=O)c1cnno1)c1cc(C)ccc1/C=N\O | 554 |
| C[C@@]1(COc2nnc3ccc(CO)nc3n2)CCC[C@H]1S(C)(=O)=O | 236 |